# Calculated bond lengths and angles (isolated molecules, atoms numbered as in the SMILES, hydrogens last)

## NC/C(=C/OCc1ccc(NN)c(C(=O)O)c1)c1nn[nH]n1

| bond | length (Å) |
| --- | --- |
| N1-C2 | 1.461 |
| C2-C3 | 1.510 |
| C3=C4 | 1.338 |
| C4-O5 | 1.350 |
| O5-C6 | 1.433 |
| C6-C7 | 1.501 |
| C7:C8 | 1.395 |
| C8:C9 | 1.381 |
| C9:C10 | 1.407 |
| C10-N11 | 1.363 |
| N11-N12 | 1.402 |
| C10:C13 | 1.420 |
| C13-C14 | 1.483 |
| C14=O15 | 1.215 |
| C14-O16 | 1.337 |
| C13:C17 | 1.395 |
| C3-C18 | 1.464 |
| C18:N19 | 1.363 |
| N19:N20 | 1.308 |
| N20:N21 | 1.311 |
| N21:N22 | 1.323 |
| C17:C7 | 1.383 |
| N22:C18 | 1.331 |

| angle | value (degrees) |
| --- | --- |
| N1-C2-C3 | 115.7 |
| C2-C3-C4 | 120.4 |
| C2-C3-C18 | 117.6 |
| C4-C3-C18 | 122.0 |
| C3-C4-O5 | 123.6 |
| C4-O5-C6 | 113.6 |
| O5-C6-C7 | 111.1 |
| C6-C7-C8 | 122.7 |
| C6-C7-C17 | 119.2 |
| C8-C7-C17 | 118.1 |
| C7-C8-C9 | 121.2 |
| C8-C9-C10 | 120.9 |
| C9-C10-N11 | 120.8 |
| C9-C10-C13 | 118.3 |

## NC/C(=C/c1nc(NN)n[nH]1)c1nnno1

| bond | length (Å) |
| --- | --- |
| N1-C2 | 1.455 |
| C2-C3 | 1.517 |
| C3=C4 | 1.351 |
| C4-C5 | 1.446 |
| C5:N6 | 1.335 |
| N6:C7 | 1.351 |
| C7-N8 | 1.375 |
| N8-N9 | 1.412 |
| C7:N10 | 1.332 |
| N10:N11 | 1.350 |
| C3-C12 | 1.453 |
| C12:N13 | 1.306 |
| N13:N14 | 1.370 |
| N14:N15 | 1.248 |
| N15:O16 | 1.419 |
| N11:C5 | 1.342 |
| O16:C12 | 1.332 |

| angle | value (degrees) |
| --- | --- |
| N1-C2-C3 | 115.5 |
| C2-C3-C4 | 119.4 |
| C2-C3-C12 | 115.5 |
| C4-C3-C12 | 125.1 |
| C3-C4-C5 | 134.3 |
| C4-C5-N6 | 120.6 |
| C4-C5-N11 | 129.7 |
| N6-C5-N11 | 109.7 |
| C5-N6-C7 | 102.6 |
| N6-C7-N8 | 122.1 |
| N6-C7-N10 | 115.3 |
| N8-C7-N10 | 122.6 |
| C7-N8-N9 | 117.8 |
| C7-N10-N11 | 101.8 |